Calculated positions (Å) and forces (meV/Å, ±9), distorted molecules. Atoms in the order of the SMILES, hydrogens last

C#C[C@@H](CC(=C)C)OC(C)=O

Energy above the relaxed shape: 445 meV

C1: at (0.687, 0.071, -3.045); force (327, 584, -4698)
C2: at (0.631, -0.067, -1.892); force (-429, -624, 6333)
C3: at (0.498, -0.221, -0.384); force (-998, 970, -2161)
C4: at (-0.942, 0.074, 0.086); force (210, -1831, 148)
C5: at (-1.306, 1.464, -0.085); force (-1886, 2763, -885)
C6: at (-2.313, 1.849, -0.918); force (778, -105, 143)
C7: at (-0.606, 2.525, 0.734); force (-329, 434, -353)
O8: at (0.806, -1.544, -0.086); force (559, -1258, 646)
C9: at (1.350, -1.744, 1.135); force (875, 414, 717)
C10: at (1.704, -3.198, 1.350); force (-1655, -198, 1582)
O11: at (1.572, -0.848, 1.931); force (-404, -873, -808)
H12: at (0.778, 0.206, -4.092); force (-40, -13, -34)
H13: at (1.173, 0.454, 0.114); force (336, 132, 130)
H14: at (-0.950, -0.183, 1.156); force (-10, 35, -193)
H15: at (-1.660, -0.616, -0.427); force (694, 599, 292)
H16: at (-2.799, 1.088, -1.536); force (-17, 452, 233)
H17: at (-2.580, 2.922, -1.055); force (192, -1079, 162)
H18: at (0.455, 2.540, 0.514); force (264, 121, -15)
H19: at (-1.018, 3.552, 0.586); force (279, -939, -167)
H20: at (-0.709, 2.309, 1.781); force (42, -202, 603)
H21: at (0.758, -3.801, 1.253); force (955, 531, 141)
H22: at (2.383, -3.566, 0.632); force (726, -187, -950)
H23: at (2.136, -3.347, 2.368); force (-469, 274, -867)

CC(=O)OCCOC(C)=O

Energy above the relaxed shape: 1577 meV

C1: at (-2.998, -0.213, 0.113); force (-434, -1689, -33)
C2: at (-1.658, 0.108, -0.370); force (1554, 2087, -943)
O3: at (-1.115, 1.188, -0.236); force (-375, -985, 251)
O4: at (-1.078, -0.866, -1.167); force (-6437, -997, 3358)
C5: at (0.109, -0.645, -1.570); force (7863, -1895, -4672)
C6: at (1.274, -1.211, -0.674); force (-1999, -740, 37)
O7: at (1.275, -0.484, 0.545); force (-2020, -3537, 1875)
C8: at (1.826, 0.672, 0.625); force (447, 953, -1262)
C9: at (1.573, 1.386, 1.882); force (-3524, -1682, -1182)
O10: at (2.440, 1.067, -0.318); force (1406, 1639, -1013)
H11: at (-2.937, -1.112, 0.723); force (-136, -234, -165)
H12: at (-3.493, 0.519, 0.699); force (185, 1012, 339)
H13: at (-3.615, -0.417, -0.750); force (-201, -302, -174)
H14: at (0.315, -1.322, -2.559); force (-758, 1664, 1830)
H15: at (0.300, 0.371, -1.840); force (227, 724, -84)
H16: at (0.982, -2.309, -0.468); force (552, 1796, 209)
H17: at (2.257, -1.193, -1.113); force (65, 254, -500)
H18: at (0.514, 1.717, 1.911); force (706, 67, -281)
H19: at (1.648, 0.702, 2.647); force (363, -1415, 1929)
H20: at (2.223, 2.129, 1.969); force (2515, 3277, 481)

CO[C@@H]1C(=O)N[C@H]1C=O

Energy above the relaxed shape: 5066 meV

C1: at (-0.903, 2.216, -0.099); force (3523, 11589, 115)
O2: at (-1.121, 1.005, -0.325); force (1563, -6963, -387)
C3: at (0.024, 0.215, 0.106); force (-4351, -563, 3654)
C4: at (1.428, 0.145, -0.478); force (-7234, -1069, 1655)
O5: at (2.204, 0.857, -0.821); force (8326, 7593, -2175)
N6: at (1.216, -1.062, -0.775); force (-125, -13473, -1115)
C7: at (-0.204, -1.318, -0.235); force (3244, 1284, 2039)
C8: at (-0.362, -2.457, 1.077); force (-2980, 8279, -7218)
O9: at (0.540, -3.042, 1.327); force (7288, -6095, 3384)
H10: at (0.205, 2.774, -0.497); force (-2414, -2101, 244)
H11: at (-0.723, 2.746, 0.965); force (-1344, -1980, -1281)
H12: at (-1.618, 2.808, -0.727); force (313, -99, 1100)
H13: at (0.047, 0.339, 1.251); force (240, -7, -1345)
H14: at (1.865, -2.030, -0.919); force (-1605, 4071, 279)
H15: at (-0.895, -1.564, -0.986); force (-883, 76, -1107)
H16: at (-1.308, -2.315, 1.390); force (-3562, -541, 2158)

C/N=C\C(C)(C)C

Energy above the relaxed shape: 1086 meV

C1: at (1.642, -1.866, -0.016); force (529, -647, 527)
N2: at (1.098, -1.327, 1.219); force (1122, -1539, 144)
C3: at (0.317, -0.361, 1.251); force (-1824, 1262, -1300)
C4: at (-0.360, 0.464, 0.148); force (2013, -2253, -2749)
C5: at (-1.182, -0.472, -0.831); force (-3600, 552, 5243)
C6: at (-1.245, 1.510, 0.735); force (773, 467, 1866)
C7: at (0.772, 1.091, -0.781); force (-4551, 3227, 1280)
H8: at (1.660, -2.982, 0.011); force (-339, 852, 133)
H9: at (1.152, -1.526, -0.914); force (43, -23, -312)
H10: at (2.700, -1.591, -0.019); force (-87, 116, -260)
H11: at (-0.084, -0.042, 2.174); force (53, 87, 1581)
H12: at (-2.055, -1.023, -0.149); force (2102, 1151, -1389)
H13: at (-1.808, 0.144, -1.417); force (-234, 607, -1289)
H14: at (-0.734, -1.265, -1.298); force (1447, -1392, -1357)
H15: at (-0.640, 2.192, 1.425); force (-799, -632, -1070)
H16: at (-1.753, 2.063, -0.023); force (-215, 576, -452)
H17: at (-1.998, 1.047, 1.379); force (0, -1, -102)
H18: at (1.327, 1.764, -0.159); force (863, 221, 124)
H19: at (0.134, 1.780, -1.456); force (1294, -974, 551)
H20: at (1.322, 0.444, -1.347); force (1411, -1655, -1169)